Conformers (computed, isolated molecules, atoms numbered as in the SMILES, hydrogens last, from a machine-learned potential, ±0.1 kcal/mol):

CC(C)[C@@H]1CC[C@@H](/N=C/c2cocn2)C[C@@H]1N(C)c1ccncn1:

conformer,shape,relative energy (kcal/mol)
1,C1-C2-C4-C5 50°; C6-C7-N8-C9 -116°; N8-C9-C10-C11 1°; C15-C16-N17-C18 -36°; C16-N17-C19-C20 5°; C2 on C4 axial; N8 on C7 axial; N17 on C16 equatorial,0.00
2,C1-C2-C4-C5 -51°; C6-C7-N8-C9 65°; N8-C9-C10-C11 0°; C15-C16-N17-C18 -78°; C16-N17-C19-C20 -173°; C2 on C4 equatorial; N8 on C7 equatorial; N17 on C16 axial,1.27
3,C1-C2-C4-C5 -53°; C6-C7-N8-C9 52°; N8-C9-C10-C11 1°; C15-C16-N17-C18 -85°; C16-N17-C19-C20 1°; C2 on C4 equatorial; N8 on C7 equatorial; N17 on C16 axial,2.25
4,C1-C2-C4-C5 -161°; C6-C7-N8-C9 -113°; N8-C9-C10-C11 2°; C15-C16-N17-C18 140°; C16-N17-C19-C20 175°,5.08
5,C1-C2-C4-C5 -79°; C6-C7-N8-C9 -118°; N8-C9-C10-C11 -180°; C15-C16-N17-C18 132°; C16-N17-C19-C20 -23°; C2 on C4 axial; N8 on C7 axial; N17 on C16 equatorial,5.39

CC(C)[C@@H]1CC[C@@H](/N=C\c2cocn2)C[C@@H]1N(C)c1ccncn1:

conformer,shape,relative energy (kcal/mol)
1,C1-C2-C4-C5 -179°; C6-C7-N8-C9 -152°; N8-C9-C10-C11 -16°; C15-C16-N17-C18 -96°; C16-N17-C19-C20 1°; C2 on C4 equatorial; N8 on C7 equatorial; N17 on C16 axial,0.00
2,C1-C2-C4-C5 -77°; C6-C7-N8-C9 -145°; N8-C9-C10-C11 -21°; C15-C16-N17-C18 -56°; C16-N17-C19-C20 177°; C2 on C4 equatorial; N8 on C7 equatorial; N17 on C16 axial,2.66
3,C1-C2-C4-C5 -169°; C6-C7-N8-C9 -85°; N8-C9-C10-C11 -175°; C15-C16-N17-C18 -63°; C16-N17-C19-C20 -171°,4.53
4,C1-C2-C4-C5 -71°; C6-C7-N8-C9 -90°; N8-C9-C10-C11 -174°; C15-C16-N17-C18 -34°; C16-N17-C19-C20 -7°,4.57
5,C1-C2-C4-C5 -170°; C6-C7-N8-C9 -150°; N8-C9-C10-C11 172°; C15-C16-N17-C18 -64°; C16-N17-C19-C20 12°,4.89

CC(C)[C@@H]1CC[C@@H](/N=C\c2cocn2)C[C@H]1N(C)c1ccncn1:

conformer,shape,relative energy (kcal/mol)
1,C1-C2-C4-C5 78°; C6-C7-N8-C9 -153°; N8-C9-C10-C11 -16°; C15-C16-N17-C18 67°; C16-N17-C19-C20 173°; C2 on C4 equatorial; N8 on C7 equatorial; N17 on C16 equatorial,0.00
2,C1-C2-C4-C5 -158°; C6-C7-N8-C9 -156°; N8-C9-C10-C11 177°; C15-C16-N17-C18 61°; C16-N17-C19-C20 169°; C2 on C4 equatorial; N8 on C7 equatorial; N17 on C16 equatorial,1.94
3,C1-C2-C4-C5 -61°; C6-C7-N8-C9 -89°; N8-C9-C10-C11 -175°; C15-C16-N17-C18 71°; C16-N17-C19-C20 -1°; C2 on C4 equatorial; N8 on C7 equatorial; N17 on C16 equatorial,2.26
4,C1-C2-C4-C5 -64°; C6-C7-N8-C9 -152°; N8-C9-C10-C11 172°; C15-C16-N17-C18 -101°; C16-N17-C19-C20 -174°; C2 on C4 equatorial; N8 on C7 equatorial; N17 on C16 equatorial,3.63
5,C1-C2-C4-C5 -64°; C6-C7-N8-C9 -91°; N8-C9-C10-C11 18°; C15-C16-N17-C18 -103°; C16-N17-C19-C20 -175°; C2 on C4 equatorial; N8 on C7 equatorial; N17 on C16 equatorial,3.89

CC(C)[C@@H]1CC[C@@H](/N=N/c2cnncn2)[C@H](CCc2cnno2)C1:

conformer,shape,relative energy (kcal/mol)
1,C1-C2-C4-C5 58°; C6-C7-N8-N9 -120°; N8-N9-C10-C11 16°; C7-C16-C17-C18 -49°; C16-C17-C18-C19 -61°; C2 on C4 equatorial; N8 on C7 equatorial; C17 on C16 equatorial,0.00
2,C1-C2-C4-C5 68°; C6-C7-N8-N9 -120°; N8-N9-C10-C11 34°; C7-C16-C17-C18 -58°; C16-C17-C18-C19 177°; C2 on C4 equatorial; N8 on C7 equatorial; C17 on C16 equatorial,0.54
3,C1-C2-C4-C5 59°; C6-C7-N8-N9 -110°; N8-N9-C10-C11 -135°; C7-C16-C17-C18 179°; C16-C17-C18-C19 -55°; C2 on C4 equatorial; N8 on C7 equatorial; C17 on C16 equatorial,0.76
4,C1-C2-C4-C5 -168°; C6-C7-N8-N9 -113°; N8-N9-C10-C11 28°; C7-C16-C17-C18 179°; C16-C17-C18-C19 80°; C2 on C4 equatorial; N8 on C7 equatorial; C17 on C16 equatorial,1.25
5,C1-C2-C4-C5 -179°; C6-C7-N8-N9 -108°; N8-N9-C10-C11 -136°; C7-C16-C17-C18 177°; C16-C17-C18-C19 -174°; C2 on C4 equatorial; N8 on C7 equatorial; C17 on C16 equatorial,1.25

CC(C)[C@@H]1CC[C@H](NC(=O)c2c[nH]cn2)C1:

conformer,shape,relative energy (kcal/mol)
1,C1-C2-C4-C5 -61°; C6-C7-N8-C9 159°; C7-N8-C9-O10 0°; N8-C9-C11-C12 179°,0.00
2,C1-C2-C4-C5 178°; C6-C7-N8-C9 81°; C7-N8-C9-O10 2°; N8-C9-C11-C12 -178°,0.51
3,C1-C2-C4-C5 65°; C6-C7-N8-C9 177°; C7-N8-C9-O10 -4°; N8-C9-C11-C12 178°,0.75
4,C1-C2-C4-C5 67°; C6-C7-N8-C9 76°; C7-N8-C9-O10 2°; N8-C9-C11-C12 -180°,0.79
5,C1-C2-C4-C5 59°; C6-C7-N8-C9 160°; C7-N8-C9-O10 -3°; N8-C9-C11-C12 179°,1.06

CC(C)[C@@H]1CC[C@@](NN)(S(C)(=O)=O)[C@H](C(C)C)N1:

conformer,shape,relative energy (kcal/mol)
1,C1-C2-C4-C5 63°; C6-C7-N8-N9 45°; C7-N8-N9-H32 -161°; C6-C7-S10-C11 82°; C7-C14-C15-C16 -86°; C2 on C4 equatorial; N8 on C7 axial; S10 on C7 equatorial; C15 on C14 equatorial,0.00
2,C1-C2-C4-C5 59°; C6-C7-N8-N9 36°; C7-N8-N9-H32 -41°; C6-C7-S10-C11 -161°; C7-C14-C15-C16 169°; C2 on C4 equatorial; N8 on C7 axial; S10 on C7 equatorial; C15 on C14 equatorial,0.21
3,C1-C2-C4-C5 -61°; C6-C7-N8-N9 41°; C7-N8-N9-H32 150°; C6-C7-S10-C11 -48°; C7-C14-C15-C16 170°; C2 on C4 equatorial; N8 on C7 axial; S10 on C7 equatorial; C15 on C14 equatorial; hydrogen bond N8-H···N18 2.26 Å,0.77
4,C1-C2-C4-C5 -53°; C6-C7-N8-N9 59°; C7-N8-N9-H32 -150°; C6-C7-S10-C11 -26°; C7-C14-C15-C16 171°; C2 on C4 equatorial; N8 on C7 axial; S10 on C7 equatorial; C15 on C14 equatorial,0.87
5,C1-C2-C4-C5 -171°; C6-C7-N8-N9 33°; C7-N8-N9-H32 56°; C6-C7-S10-C11 -168°; C7-C14-C15-C16 106°; C2 on C4 equatorial; N8 on C7 axial; S10 on C7 equatorial; C15 on C14 equatorial; hydrogen bond N8-H···N18 2.24 Å; hydrogen bond N9-H···O13 2.17 Å,3.71